Conformers (calculated, isolated molecules, atoms numbered as in the SMILES, hydrogens last, machine-learned potential, ±0.4 kJ/mol):

**O=C(N[C@H]1CCCCN1)[C@H]1C[C@@H](C(F)F)CN1**

{"conformer": "1", "shape": "O1-C2-N3-C4 -9°; C2-N3-C4-C5 159°; O1-C2-C10-C11 42°; C11-C12-C13-F14 61°; N3 on C4 equatorial; hydrogen bond N3-H···N17 2.16 Å", "delta_e_kj_per_mol": 0.00}
{"conformer": "2", "shape": "O1-C2-N3-C4 9°; C2-N3-C4-C5 86°; O1-C2-C10-C11 -94°; C11-C12-C13-F14 -177°; N3 on C4 equatorial; hydrogen bond N17-H···O1 2.15 Å", "delta_e_kj_per_mol": 5.81}
{"conformer": "3", "shape": "O1-C2-N3-C4 -6°; C2-N3-C4-C5 170°; O1-C2-C10-C11 22°; C11-C12-C13-F14 -180°; N3 on C4 equatorial", "delta_e_kj_per_mol": 9.27}
{"conformer": "4", "shape": "O1-C2-N3-C4 4°; C2-N3-C4-C5 91°; O1-C2-C10-C11 -74°; C11-C12-C13-F14 65°; N3 on C4 equatorial", "delta_e_kj_per_mol": 13.42}
{"conformer": "5", "shape": "O1-C2-N3-C4 -176°; C2-N3-C4-C5 114°; O1-C2-C10-C11 -113°; C11-C12-C13-F14 -179°; N3 on C4 equatorial", "delta_e_kj_per_mol": 20.28}

**O=C(N[C@H]1CCCCN1)[C@@H]1C[C@H](C(F)F)CN1**

{"conformer": "1", "shape": "O1-C2-N3-C4 4°; C2-N3-C4-C5 91°; O1-C2-C10-C11 -46°; C11-C12-C13-F14 -57°; N3 on C4 equatorial", "delta_e_kj_per_mol": 0.00}
{"conformer": "2", "shape": "O1-C2-N3-C4 11°; C2-N3-C4-C5 -54°; O1-C2-C10-C11 -37°; C11-C12-C13-F14 69°; N3 on C4 equatorial; hydrogen bond N3-H···N17 2.11 Å", "delta_e_kj_per_mol": 8.79}
{"conformer": "3", "shape": "O1-C2-N3-C4 -10°; C2-N3-C4-C5 73°; O1-C2-C10-C11 -35°; C11-C12-C13-F14 179°; N3 on C4 equatorial", "delta_e_kj_per_mol": 13.64}
{"conformer": "4", "shape": "O1-C2-N3-C4 -10°; C2-N3-C4-C5 71°; O1-C2-C10-C11 117°; C11-C12-C13-F14 62°; N3 on C4 equatorial", "delta_e_kj_per_mol": 14.29}
{"conformer": "5", "shape": "O1-C2-N3-C4 0°; C2-N3-C4-C5 79°; O1-C2-C10-C11 -56°; C11-C12-C13-F14 -179°", "delta_e_kj_per_mol": 20.43}

**COC(=O)[C@H]1CCCC[C@@H]1CO**

{"conformer": "1", "shape": "C1-O2-C3-O4 0°; O2-C3-C5-C6 -35°; C9-C10-C11-O12 -73°; C10-C11-O12-H28 -80°; C3 on C5 equatorial; C11 on C10 equatorial; hydrogen bond O12-H···O4 2.15 Å", "delta_e_kj_per_mol": 0.00}
{"conformer": "2", "shape": "C1-O2-C3-O4 -3°; O2-C3-C5-C6 97°; C9-C10-C11-O12 -175°; C10-C11-O12-H28 -49°; C3 on C5 equatorial; C11 on C10 equatorial", "delta_e_kj_per_mol": 0.39}
{"conformer": "3", "shape": "C1-O2-C3-O4 1°; O2-C3-C5-C6 83°; C9-C10-C11-O12 -66°; C10-C11-O12-H28 -178°; C3 on C5 equatorial; C11 on C10 equatorial", "delta_e_kj_per_mol": 5.12}
{"conformer": "4", "shape": "C1-O2-C3-O4 0°; O2-C3-C5-C6 -61°; C9-C10-C11-O12 61°; C10-C11-O12-H28 180°; C3 on C5 equatorial; C11 on C10 equatorial", "delta_e_kj_per_mol": 8.95}
{"conformer": "5", "shape": "C1-O2-C3-O4 0°; O2-C3-C5-C6 48°; C9-C10-C11-O12 177°; C10-C11-O12-H28 -63°; C3 on C5 axial; C11 on C10 axial", "delta_e_kj_per_mol": 12.39}

**O=C(O)CCSc1ncnc2c1NCC2**

{"conformer": "1", "shape": "O1-C2-O3-H16 0°; O1-C2-C4-C5 -16°; C2-C4-C5-S6 -68°; C4-C5-S6-C7 -80°; C5-S6-C7-N8 3°", "delta_e_kj_per_mol": 0.00}
{"conformer": "2", "shape": "O1-C2-O3-H16 0°; O1-C2-C4-C5 2°; C2-C4-C5-S6 -175°; C4-C5-S6-C7 -74°; C5-S6-C7-N8 -5°", "delta_e_kj_per_mol": 1.32}
{"conformer": "3", "shape": "O1-C2-O3-H16 -179°; O1-C2-C4-C5 -118°; C2-C4-C5-S6 -142°; C4-C5-S6-C7 71°; C5-S6-C7-N8 2°; hydrogen bond O3-H···N8 1.86 Å", "delta_e_kj_per_mol": 3.01}
{"conformer": "4", "shape": "O1-C2-O3-H16 1°; O1-C2-C4-C5 -135°; C2-C4-C5-S6 58°; C4-C5-S6-C7 74°; C5-S6-C7-N8 11°", "delta_e_kj_per_mol": 3.21}
{"conformer": "5", "shape": "O1-C2-O3-H16 1°; O1-C2-C4-C5 -131°; C2-C4-C5-S6 56°; C4-C5-S6-C7 71°; C5-S6-C7-N8 16°", "delta_e_kj_per_mol": 3.22}

**CO[C@H]1C=C1[S@@](C)=O**

{"conformer": "1", "shape": "C1-O2-C3-C4 -154°; C4-C5-S6-C7 86°", "delta_e_kj_per_mol": 0.00}
{"conformer": "2", "shape": "C1-O2-C3-C4 -157°; C4-C5-S6-C7 90°", "delta_e_kj_per_mol": 0.03}
{"conformer": "3", "shape": "C1-O2-C3-C4 -151°; C4-C5-S6-C7 -126°", "delta_e_kj_per_mol": 0.35}
{"conformer": "4", "shape": "C1-O2-C3-C4 91°; C4-C5-S6-C7 -130°", "delta_e_kj_per_mol": 1.91}
{"conformer": "5", "shape": "C1-O2-C3-C4 95°; C4-C5-S6-C7 118°", "delta_e_kj_per_mol": 2.42}

**C[C@H]1SC[C@H]2C[C@@H](C(F)(F)F)C[C@@H](NN)[C@H]21**

{"conformer": "1", "shape": "C6-C7-C8-F9 62°; C12-C13-N14-N15 -165°; C13-N14-N15-H31 30°; C4 on C5 equatorial; C8 on C7 equatorial; N14 on C13 equatorial; C2 on C16 axial", "delta_e_kj_per_mol": 0.00}
{"conformer": "2", "shape": "C6-C7-C8-F9 -58°; C12-C13-N14-N15 -169°; C13-N14-N15-H31 -155°; C4 on C5 equatorial; C8 on C7 equatorial; N14 on C13 equatorial; C2 on C16 axial", "delta_e_kj_per_mol": 0.36}
{"conformer": "3", "shape": "C6-C7-C8-F9 -178°; C12-C13-N14-N15 -62°; C13-N14-N15-H31 -150°; C4 on C5 equatorial; C8 on C7 equatorial; N14 on C13 equatorial; C2 on C16 axial", "delta_e_kj_per_mol": 5.91}
{"conformer": "4", "shape": "C6-C7-C8-F9 59°; C12-C13-N14-N15 -71°; C13-N14-N15-H31 156°", "delta_e_kj_per_mol": 6.09}
{"conformer": "5", "shape": "C6-C7-C8-F9 -178°; C12-C13-N14-N15 -63°; C13-N14-N15-H31 -85°; C4 on C5 equatorial; C8 on C7 equatorial; N14 on C13 equatorial; C2 on C16 axial", "delta_e_kj_per_mol": 7.83}